Calculated electron affinities of radicals (isolated molecules, 298.15 K, machine-learned potential, ±2 kJ/mol)

| radical | anion | electron affinity (kJ/mol) |
| --- | --- | --- |
| O=C1OC(Br)C[C]1c1ccccc1 | O=C1OC(Br)C[C-]1c1ccccc1 | 238 |